Conformers, calculated (gas phase, atoms numbered as in the SMILES, hydrogens last, machine-learned potential, ±0.1 kcal/mol):

**O=C(N[C@@H]1CCN[C@@H]2CCC[C@@H]3SCC[C@@H]3[C@@H]21)c1[nH]cnc1Cl**

conformer,shape,ΔE (kcal/mol)
1,O1-C2-N3-C4 4°; C2-N3-C4-C5 -158°; O1-C2-C18-N19 3°; N3 on C4 equatorial; C9 on C8 equatorial; C16 on C17 axial,0.00
2,O1-C2-N3-C4 6°; C2-N3-C4-C5 -155°; O1-C2-C18-N19 3°; N3 on C4 equatorial; C9 on C8 equatorial; C16 on C17 axial,0.97
3,O1-C2-N3-C4 5°; C2-N3-C4-C5 -159°; O1-C2-C18-N19 4°; N3 on C4 equatorial; C9 on C8 equatorial; C16 on C17 axial,1.27
4,O1-C2-N3-C4 4°; C2-N3-C4-C5 42°; O1-C2-C18-N19 2°; N3 on C4 equatorial; C9 on C8 equatorial; C16 on C17 axial,2.22
5,O1-C2-N3-C4 4°; C2-N3-C4-C5 -161°; O1-C2-C18-N19 2°; N3 on C4 equatorial; C9 on C8 equatorial; C16 on C17 axial,3.15

**O=C(N[C@@H]1CCN[C@@H]2CCC[C@@H]3SCC[C@@H]3[C@H]21)c1[nH]cnc1Cl**

conformer,shape,ΔE (kcal/mol)
1,O1-C2-N3-C4 8°; C2-N3-C4-C5 -140°; O1-C2-C18-N19 -1°,0.00
2,O1-C2-N3-C4 -3°; C2-N3-C4-C5 -85°; O1-C2-C18-N19 -1°; N3 on C4 equatorial; C9 on C8 equatorial; C16 on C17 equatorial,1.78
3,O1-C2-N3-C4 0°; C2-N3-C4-C5 -163°; O1-C2-C18-N19 2°,2.87
4,O1-C2-N3-C4 -1°; C2-N3-C4-C5 63°; O1-C2-C18-N19 -2°; N3 on C4 equatorial; C9 on C8 equatorial; C16 on C17 equatorial,3.28
5,O1-C2-N3-C4 1°; C2-N3-C4-C5 -73°; O1-C2-C18-N19 -1°,3.95

**O=C(N[C@@H]1CCN[C@@H]2CCC[C@@H]3SCC[C@H]3[C@H]21)c1[nH]cnc1Cl**

conformer,shape,ΔE (kcal/mol)
1,O1-C2-N3-C4 -2°; C2-N3-C4-C5 -86°; O1-C2-C18-N19 2°; N3 on C4 equatorial; C9 on C8 equatorial; C16 on C17 equatorial,0.00
2,O1-C2-N3-C4 -5°; C2-N3-C4-C5 -97°; O1-C2-C18-N19 2°; N3 on C4 equatorial; C9 on C8 equatorial; C16 on C17 equatorial,0.49
3,O1-C2-N3-C4 -1°; C2-N3-C4-C5 68°; O1-C2-C18-N19 -2°; N3 on C4 equatorial; C9 on C8 equatorial; C16 on C17 equatorial,1.22
4,O1-C2-N3-C4 -2°; C2-N3-C4-C5 -97°; O1-C2-C18-N19 3°,3.45
5,O1-C2-N3-C4 -3°; C2-N3-C4-C5 68°; O1-C2-C18-N19 -3°,4.64

**O=C(N[C@@H]1CCN[C@@H]2CCCC[C@@H]21)[C@@]12CCCC[C@H]1CCO2**

conformer,shape,ΔE (kcal/mol)
1,O1-C2-N3-C4 6°; C2-N3-C4-C5 -131°; O1-C2-C14-C15 -71°,0.00
2,O1-C2-N3-C4 5°; C2-N3-C4-C5 -120°; O1-C2-C14-C15 -68°,0.08
3,O1-C2-N3-C4 -3°; C2-N3-C4-C5 -159°; O1-C2-C14-C15 165°,2.86
4,O1-C2-N3-C4 1°; C2-N3-C4-C5 45°; O1-C2-C14-C15 -78°; hydrogen bond N3-H···O22 2.06 Å,3.37
5,O1-C2-N3-C4 -4°; C2-N3-C4-C5 -158°; O1-C2-C14-C15 167°,4.08

**O=C(N[C@@H]1CCN[C@@H]2CCCC[C@H]21)[C@@]12CCCC[C@H]1CCO2**

conformer,shape,ΔE (kcal/mol)
1,O1-C2-N3-C4 0°; C2-N3-C4-C5 -110°; O1-C2-C14-C15 -72°; N3 on C4 equatorial; C9 on C8 equatorial; C12 on C13 equatorial; N7 on C8 equatorial; C4 on C13 equatorial; C2 on C14 axial; O22 on C14 equatorial; C20 on C19 equatorial,0.00
2,O1-C2-N3-C4 2°; C2-N3-C4-C5 -115°; O1-C2-C14-C15 -73°; N3 on C4 equatorial; C9 on C8 equatorial; C12 on C13 equatorial; N7 on C8 equatorial; C4 on C13 equatorial; C2 on C14 axial; O22 on C14 equatorial; C20 on C19 equatorial,0.89
3,O1-C2-N3-C4 -2°; C2-N3-C4-C5 -97°; O1-C2-C14-C15 -73°; N3 on C4 equatorial; C9 on C8 equatorial; C12 on C13 equatorial; N7 on C8 equatorial; C4 on C13 equatorial; C2 on C14 axial; O22 on C14 equatorial; C20 on C19 equatorial,1.01
4,O1-C2-N3-C4 2°; C2-N3-C4-C5 64°; O1-C2-C14-C15 -76°; N3 on C4 equatorial; C9 on C8 equatorial; C12 on C13 equatorial; N7 on C8 equatorial; C4 on C13 equatorial; C2 on C14 axial; O22 on C14 equatorial; C20 on C19 equatorial; hydrogen bond N3-H···O22 2.05 Å,1.67

**O=C(N[C@@H]1CCN[C@@H]2CNN[C@@H]21)c1nnn[nH]1**

conformer,shape,ΔE (kcal/mol)
1,O1-C2-N3-C4 -1°; C2-N3-C4-C5 -79°; O1-C2-C13-N14 180°; N3 on C4 equatorial; C9 on C8 equatorial; N11 on C12 axial,0.00
2,O1-C2-N3-C4 5°; C2-N3-C4-C5 -152°; O1-C2-C13-N14 179°; N3 on C4 equatorial; C9 on C8 equatorial; N11 on C12 axial,1.72
3,O1-C2-N3-C4 -7°; C2-N3-C4-C5 52°; O1-C2-C13-N14 -179°; N3 on C4 equatorial; C9 on C8 equatorial; N11 on C12 axial,3.96
4,O1-C2-N3-C4 -2°; C2-N3-C4-C5 -88°; O1-C2-C13-N14 -179°,4.75
5,O1-C2-N3-C4 0°; C2-N3-C4-C5 -153°; O1-C2-C13-N14 -178°,7.20